Reaction enthalpies from bond strengths (computed, isolated molecules, 298.15 K, bond dissociation enthalpies in kJ/mol, machine-learned potential, ±2 kJ/mol)

CC1CCN(C=O)C(=O)C1 + hydrogen chloride, Cl → O=CCl + CC1CCNC(=O)C1: ΔH 50.3 kJ/mol
  broken: C-N in CC1CCN(C=O)C(=O)C1 416.1, Cl-H in hydrogen chloride, Cl 431.1
  formed: C-Cl in O=CCl 347.1, N-H in CC1CCNC(=O)C1 449.8